Proton affinities of CC(=O)Oc1cc(F)on1 (calculated, isolated molecules, 298.15 K, from a machine-learned potential, ±0.5 kcal/mol)

| ion formed | atom | proton affinity (kcal/mol) |
| --- | --- | --- |
| CC(=O)Oc1cc(F)o[nH+]1 | N | 205.5 |
| CC(=[OH+])Oc1cc(F)on1 | O | 194.9 |